**Calculated vibrations (isolated molecules, harmonic)**

**FC(F)(F)c1c(Cl)nnc2ocnc12, C6HClF3N3O**

Harmonic vibrations (cm^-1): 47, 78, 139, 155, 229, 232, 302, 305, 348, 398, 417, 509, 513, 582, 600, 636, 642, 704, 739, 764, 817, 908, 925, 957, 976, 1106, 1153, 1172, 1206, 1213, 1249, 1297, 1347, 1392, 1414, 1555, 1622, 1652, 3278
Zero-point energy: 2.082 eV
Entropy at 298.15 K (vibrations below 60 cm^-1 counted as 60): 427.0 J/(mol K)
Rotational constants (GHz): 0.949, 0.588, 0.387

**FC(F)(F)c1c[nH]c(OC/C=N/c2ccccc2)n1, C12H10F3N3O**

Harmonic vibrations (cm^-1): 19, 21, 24, 49, 89, 96, 122, 143, 157, 223, 251, 295, 310, 362, 405, 414, 418, 430, 452, 506, 513, 559, 584, 597, 622, 625, 690, 706, 718, 745, 767, 780, 782, 833, 850, 898, 929, 968, 985, 1003, 1014, 1017, 1042, 1047, 1078, 1099, 1102, 1147, 1158, 1172, 1189, 1190, 1203, 1238, 1281, 1303, 1317, 1349, 1352, 1379, 1408, 1420, 1479, 1486, 1510, 1526, 1626, 1630, 1643, 1646, 1707, 3069, 3072, 3167, 3181, 3188, 3196, 3204, 3211, 3299, 3680
Zero-point energy: 5.763 eV
Entropy at 298.15 K (vibrations below 60 cm^-1 counted as 60): 543.6 J/(mol K)
Rotational constants (GHz): 0.656, 0.158, 0.136